## Calculated deprotonation enthalpies of CC(C)c1cccc(C(=O)NCCO)c1 (isolated molecules, 298.15 K, ±0.03 eV)

ion formed	atom	deprotonation enthalpy (eV)
CC(C)c1cccc(C(=O)[N-]CCO)c1	N	14.943
CC(C)c1cccc(C(=O)NCC[O-])c1	O	15.541